Geometry (computed, isolated molecules, Å, at the energy minimum):

41
C15H21N3O2
H 2.8008 -2.9734 2.5657
N 0.3038 -0.1964 0.8990
C 1.4228 -1.0181 1.3800
H -3.6810 4.1616 -4.5967
H 0.3579 -2.2155 -0.8214
C -3.0524 3.9392 -3.7439
H 2.4918 -1.0855 -0.3143
H -1.6879 0.2720 -2.0888
C 0.7553 -3.7527 0.6289
O 1.5821 1.0261 -0.5038
C 1.2312 -2.7021 -0.3607
C -1.7704 2.4222 -2.4445
C -0.6129 3.0248 -0.4509
C 0.8967 -1.9830 2.4430
H 1.6183 -4.3189 0.9837
C -2.0388 4.7252 -1.8515
C 2.0524 -2.5575 3.2413
H -0.6245 -0.3652 1.2432
H 0.4277 3.2859 -0.6544
H 1.6798 -3.3534 3.8935
N -2.8101 4.9616 -2.9196
H -0.8869 3.4436 0.5162
H -0.1495 1.0282 -2.5208
H 0.2870 -1.4123 3.1498
C 0.4831 0.7680 -0.0313
H -0.2321 -3.8181 2.5600
C -0.7652 1.4907 -0.4935
C -2.5585 2.6493 -3.5597
C 0.0435 -3.0826 1.8021
H -1.6225 1.2026 0.1192
H 1.8080 -3.1618 -1.1616
H 3.4519 -1.7820 4.3590
N 2.0934 -1.7538 0.3316
H -2.7985 1.8659 -4.2656
H 0.0820 -4.4553 0.1368
C -1.0835 1.1706 -1.9718
H -1.8574 5.5697 -1.1976
C -1.5033 3.4767 -1.5771
H -0.8937 -2.6511 1.4383
O 2.6044 -1.4986 4.0146
H 2.1552 -0.3466 1.8237

Structure: O=C(N[C@@H]1NCCC[C@H]1CO)[C@@H]1Cc2ccncc2C1

41
C15H21N3O2
C -1.3386 2.8025 -0.4671
C -1.4522 0.8103 1.1392
C -4.3625 0.8613 0.8954
H -3.4552 2.7916 1.0878
H -0.3745 -0.7553 0.2814
H -2.1530 0.8537 -0.8747
H 2.8532 0.8724 -1.4073
C 1.0109 0.6069 0.9046
H -1.1763 1.5387 1.9130
O 1.2317 1.7202 1.3766
N -2.3361 -0.2416 1.6293
H -1.9208 3.2904 -1.2503
H -5.3409 1.2282 1.2069
H -1.2877 3.4947 0.3802
H 1.3108 0.0733 -1.6519
C 2.1392 -0.2366 0.3541
C 2.2895 -0.0293 -1.1760
H -4.5170 0.0963 0.1324
C 2.9707 -1.2987 -1.6079
C 3.4250 -3.5253 -0.8540
H 4.5365 -4.6780 -2.2884
H 0.5621 2.5652 -0.2548
N -0.2349 0.1138 0.7679
H -3.9960 2.4366 -0.5421
C -2.1034 1.5528 -0.0338
H 2.4926 -2.0728 1.5106
H 3.3763 -4.3208 -0.1231
C 3.6329 -1.5987 -2.7892
H -4.1942 -0.6093 2.4688
H -1.8651 -0.7074 2.3954
C 2.8629 -2.2799 -0.6280
H -3.5522 0.9870 2.8767
C 2.0806 -1.7651 0.5508
N 4.1833 -2.7948 -3.0242
C -3.5213 1.9968 0.3364
H 3.7357 -0.8618 -3.5764
H 3.0417 0.1384 0.8348
H 1.0600 -2.1547 0.5034
C -3.6401 0.2406 2.0732
O -0.0492 2.5819 -1.0000
C 4.0754 -3.7235 -2.0697

Structure: O=C(N[C@@H]1NCCC[C@H]1CO)[C@H]1Cc2ccncc2C1

41
C15H21N3O2
C 2.0683 1.4863 -2.0906
H 0.0442 0.2974 -0.9817
H -3.9762 -1.3039 0.0153
C -2.1988 -2.1445 1.0564
C -0.6135 -0.4197 3.5267
C 3.3709 2.4874 -3.8574
C 2.8696 1.5543 -4.7598
H 4.0696 3.2415 -4.1909
H 1.5111 -0.2852 3.9132
C 1.5714 0.5482 -2.9962
C 0.1437 0.7540 1.0667
H -0.2150 -1.6428 0.4603
C -1.2038 -1.1773 0.4650
C 0.7547 0.2041 3.3025
H -2.5884 -0.3102 2.6102
H -2.9619 -4.1713 0.5937
H 0.0142 1.7855 1.4232
C -1.6168 0.1700 2.5367
H 1.5907 -0.1507 -5.0214
O -1.4944 -0.9274 -0.9146
O 2.3275 2.1512 0.1818
N 1.1136 0.0471 1.8938
H -2.5727 -3.1497 -0.8728
H 3.3577 3.1573 -1.8052
H 0.8877 -0.2279 -2.6784
C 2.9762 2.4497 -2.5269
H 2.0172 0.4750 1.7232
C 1.9739 0.5829 -4.3265
H -0.9530 -0.2339 4.5469
C 1.6861 1.5109 -0.6435
H -2.1767 -0.2471 -0.9056
N 0.5950 0.7927 -0.2990
H 0.7210 1.2645 3.5956
N -1.1635 0.1148 1.1432
C -2.8196 -3.1867 0.1760
H 3.1784 1.5810 -5.7952
H -4.3706 -2.2793 1.4985
C -3.6592 -2.0615 0.7165
H -1.9614 -2.4656 2.0602
H -0.5351 -1.4994 3.3907
H -1.7618 1.2279 2.7695

Structure: O=C(N[C@@H]1NCCCN1[C@H](O)C1CC1)c1ccccc1

40
C15H21N3O
C 3.5642 3.5176 -0.1955
C -0.5696 -3.2350 -0.4837
C -2.6503 -2.8833 0.6419
N -1.7128 -5.1063 0.4874
H 2.5176 4.1673 1.5813
H 0.2830 -2.8690 -1.0388
H 0.3648 -0.7596 0.6277
H 0.7941 3.3387 -0.0029
H 4.3365 1.5234 -0.4106
C -3.7636 -0.6863 0.3637
H 2.0535 0.6063 0.4270
H -4.4579 0.0200 0.8146
C 2.6894 3.2460 1.0233
C -1.4828 -0.8855 -0.3764
H 3.2129 2.5606 1.6972
C 3.7735 2.2457 -1.0100
H 2.6006 0.7084 -1.9828
H -1.6901 -0.7454 -1.4451
O -0.5195 1.4568 -1.3933
C -1.5653 -2.3589 -0.0568
C 1.3550 2.6335 0.6147
H -3.4944 -4.6952 1.4200
N -0.1369 -0.4021 -0.1681
C -0.6836 -4.5843 -0.1881
C 2.4404 1.6316 -1.4225
C 1.5594 1.3542 -0.2027
C -2.6612 -4.2587 0.8797
N -2.4179 -0.1282 0.4429
H -2.4128 0.8220 0.0901
C 0.2129 0.8272 -0.6455
H 3.0770 4.2683 -0.8244
H -4.0839 -0.8532 -0.6753
H 0.7449 2.4195 1.4950
C -3.7740 -2.0029 1.1178
H -4.7272 -2.5164 0.9846
H 1.8993 2.3165 -2.0787
H 4.5241 3.9338 0.1126
H 0.0796 -5.2814 -0.5081
H -3.6527 -1.8017 2.1837
H 4.3735 2.4562 -1.8961

Structure: O=C(N[C@@H]1NCCc2cnccc21)C1CCCCC1

32
C10H12N8OS
H -2.3607 -2.0043 -1.2205
C -0.5291 -2.7503 -0.3726
N 1.5524 -2.9727 -1.5017
H 1.9932 2.8791 3.5021
N 1.1548 4.7589 3.3405
C 0.4777 1.7330 1.4945
H -0.0717 0.2869 -3.4854
N -0.8097 0.4799 -1.5697
N 1.3247 3.4622 3.0284
N -0.0935 -3.4933 0.6344
H -2.5227 -2.8457 0.3328
H 1.5516 -4.5350 1.3293
C 0.2050 5.1256 2.4932
C 0.4977 3.1099 2.0383
H 0.5386 -2.0224 -3.5042
C 0.0776 -0.1812 -2.5127
H -0.9787 2.3394 0.2096
H 1.1049 0.0307 -2.2150
C -0.0976 -1.6975 -2.6811
C 0.3060 -2.4992 -1.4777
H 0.3842 -0.2385 -0.0175
N -0.2369 4.1431 1.6659
C 1.1629 -3.9284 0.5243
C -1.9009 -2.1691 -0.2495
O 1.2389 0.8800 1.9211
H -1.1317 -1.9108 -2.9568
N -0.4331 1.5490 0.5174
H -0.1761 6.1307 2.4758
C -0.5584 0.2866 -0.1727
H -1.7864 0.3677 -1.7973
S -1.8845 -0.6226 0.7049
N 2.0017 -3.6912 -0.4782

Structure: O=C(N[C@@H]1NCCc2nncnc2CS1)c1ncn[nH]1